Reaction enthalpies from bond strengths (computed, isolated molecules, 298.15 K, bond dissociation enthalpies in kJ/mol, machine-learned potential, ±3 kJ/mol)

CC(=O)c1c[nH]c2cc(C3CC3)ccc12 + hydrogen chloride, Cl -> O=C(CCl)c1c[nH]c2cc(C3CC3)ccc12 + hydrogen, [H][H]
Broken: C-H in CC(=O)c1c[nH]c2cc(C3CC3)ccc12 404.3, Cl-H in hydrogen chloride, Cl 431.1
Formed: C-Cl in O=C(CCl)c1c[nH]c2cc(C3CC3)ccc12 320.0, H-H in hydrogen, [H][H] 435.4
ΔH = 835.4 - 755.4 = 80.0 kJ/mol